Calculated positions (nm) and forces (kJ/mol/nm, ±9), distorted molecules. Atoms in the order of the SMILES, hydrogens last

C=CC/C=C\N(C)CC(C)C

Energy above the relaxed shape: 612.5 kJ/mol

| atom | x (nm) | y (nm) | z (nm) | Fx (kJ/mol/nm) | Fy (kJ/mol/nm) | Fz (kJ/mol/nm) |
| --- | --- | --- | --- | --- | --- | --- |
| C1 | 0.3633 | -0.0378 | -0.1654 | 6235 | 1023 | -249 |
| C2 | 0.2986 | 0.0512 | -0.2323 | 865 | 2781 | -723 |
| C3 | 0.1547 | 0.0675 | -0.2384 | -869 | -3001 | -4450 |
| C4 | 0.0815 | -0.0554 | -0.1910 | 1426 | 271 | -5795 |
| C5 | 0.0296 | -0.0950 | -0.0831 | -2663 | 439 | 8111 |
| N6 | 0.0242 | -0.0379 | 0.0651 | 9757 | 3289 | -11603 |
| C7 | 0.1070 | 0.0991 | 0.0558 | -9853 | -4093 | 9077 |
| C8 | -0.0666 | -0.0583 | 0.1516 | -3961 | -4062 | 3476 |
| C9 | -0.1920 | 0.0248 | 0.1525 | 2116 | -832 | 1390 |
| C10 | -0.2528 | 0.0116 | 0.0272 | -3819 | 1223 | -6591 |
| C11 | -0.2773 | -0.0254 | 0.2590 | -2849 | -366 | 253 |
| H12 | 0.4835 | -0.0404 | -0.1512 | -2967 | 367 | -554 |
| H13 | 0.3185 | -0.1159 | -0.1280 | -2278 | -3907 | 2085 |
| H14 | 0.3560 | 0.1362 | -0.2676 | -39 | 21 | -338 |
| H15 | 0.1251 | 0.0972 | -0.3535 | 504 | -1123 | 2389 |
| H16 | 0.1288 | 0.1517 | -0.1937 | -1174 | 3525 | 2398 |
| H17 | 0.0702 | -0.1361 | -0.2734 | 263 | 1370 | 1253 |
| H18 | -0.0239 | -0.1836 | -0.0733 | -653 | -1653 | -328 |
| H19 | 0.0359 | 0.1702 | 0.0597 | -1758 | 3038 | -1929 |
| H20 | 0.1941 | 0.1002 | 0.0302 | 8868 | -74 | -4138 |
| H21 | 0.1191 | 0.1130 | 0.1711 | 500 | -367 | -976 |
| H22 | -0.1000 | -0.1655 | 0.1204 | -8 | 1077 | 1146 |
| H23 | -0.0109 | -0.0670 | 0.2454 | -858 | 145 | 858 |
| H24 | -0.1586 | 0.1249 | 0.1649 | -108 | 1128 | 564 |
| H25 | -0.3478 | 0.0720 | 0.0167 | 890 | 297 | 461 |
| H26 | -0.1993 | 0.0415 | -0.0720 | -257 | -445 | 1998 |
| H27 | -0.3067 | -0.0796 | -0.0018 | 941 | -766 | 639 |
| H28 | -0.3208 | -0.1255 | 0.2503 | 1107 | -517 | -458 |
| H29 | -0.3743 | 0.0215 | 0.2624 | -256 | 1123 | 71 |
| H30 | -0.2353 | -0.0154 | 0.3527 | 897 | 87 | 1960 |

C#CCC(=O)C(=O)CC#N

Energy above the relaxed shape: 106.4 kJ/mol

| atom | x (nm) | y (nm) | z (nm) | Fx (kJ/mol/nm) | Fy (kJ/mol/nm) | Fz (kJ/mol/nm) |
| --- | --- | --- | --- | --- | --- | --- |
| C1 | -0.2227 | 0.1602 | 0.2828 | -1681 | 1360 | 978 |
| C2 | -0.1470 | 0.0894 | 0.2265 | 3534 | -2650 | -1519 |
| C3 | -0.0368 | 0.0022 | 0.1609 | -3557 | 2312 | 421 |
| C4 | -0.0397 | 0.0330 | 0.0144 | 3757 | -3237 | -360 |
| O5 | -0.1001 | 0.1062 | -0.0535 | -1727 | 1802 | -831 |
| C6 | 0.0724 | -0.0615 | -0.0614 | 2394 | -2783 | 2572 |
| O7 | 0.1429 | -0.1475 | 0.0051 | -3020 | 3601 | -2649 |
| C8 | 0.0878 | -0.0398 | -0.2125 | -1779 | -528 | 1080 |
| C9 | 0.1846 | -0.1271 | -0.2767 | -5410 | 4791 | 3495 |
| N10 | 0.2586 | -0.1918 | -0.3256 | 5200 | -4572 | -3446 |
| H11 | -0.2962 | 0.2214 | 0.3277 | -97 | 126 | 118 |
| H12 | -0.0657 | -0.1006 | 0.1701 | 213 | -608 | 223 |
| H13 | 0.0595 | 0.0218 | 0.2017 | 649 | -20 | 303 |
| H14 | 0.1029 | 0.0646 | -0.2271 | 657 | 806 | -256 |
| H15 | -0.0176 | -0.0488 | -0.2496 | 865 | -398 | -130 |